## Calculated bond lengths and angles (gas phase, atoms numbered as in the SMILES, hydrogens last)

### COCC[C@H](C)N[N+](=O)[O-]

bond,length (Å)
C1-O2,1.413
O2-C3,1.417
C3-C4,1.515
C4-C5,1.526
C5-C6,1.519
C5-N7,1.466
N7-N8,1.372
N8=O9,1.222
N8-O10,1.221

angle,value (degrees)
C1-O2-C3,112.1
O2-C3-C4,109.1
C3-C4-C5,115.3
C4-C5-C6,110.9
C4-C5-N7,107.9
C6-C5-N7,110.7
C5-N7-N8,117.1
N7-N8-O9,116.1
N7-N8-O10,117.8
O9-N8-O10,126.0

### COCC[C@H](C)SC

bond,length (Å)
C1-O2,1.407
O2-C3,1.413
C3-C4,1.512
C4-C5,1.526
C5-C6,1.520
C5-S7,1.818
S7-C8,1.800

angle,value (degrees)
C1-O2-C3,111.4
O2-C3-C4,108.4
C3-C4-C5,114.0
C4-C5-C6,111.1
C4-C5-S7,108.5
C6-C5-S7,111.8
C5-S7-C8,99.8

### COCC[C@H](C)[N+](=O)[O-]

bond,length (Å)
C1-O2,1.410
O2-C3,1.410
C3-C4,1.513
C4-C5,1.517
C5-C6,1.517
C5-N7,1.508
N7=O8,1.223
N7-O9,1.221

angle,value (degrees)
C1-O2-C3,111.5
O2-C3-C4,108.2
C3-C4-C5,113.0
C4-C5-C6,112.9
C4-C5-N7,109.1
C6-C5-N7,107.5
C5-N7-O8,117.4
C5-N7-O9,117.6
O8-N7-O9,125.0

### COCC[C@H](C)c1ccccc1

bond,length (Å)
C1-O2,1.407
O2-C3,1.413
C3-C4,1.512
C4-C5,1.532
C5-C6,1.526
C5-C7,1.511
C7:C8,1.397
C8:C9,1.390
C9:C10,1.391
C10:C11,1.390
C11:C12,1.392
C12:C7,1.394

angle,value (degrees)
C1-O2-C3,111.4
O2-C3-C4,108.7
C3-C4-C5,113.3
C4-C5-C6,110.4
C4-C5-C7,111.2
C6-C5-C7,112.1
C5-C7-C8,121.3
C5-C7-C12,120.4
C8-C7-C12,118.3
C7-C8-C9,120.9
C8-C9-C10,120.2
C9-C10-C11,119.5
C10-C11-C12,120.1
C11-C12-C7,121.0

### COO[C@H](C)CCS

bond,length (Å)
C1-O2,1.412
O2-O3,1.459
O3-C4,1.429
C4-C5,1.515
C4-C6,1.521
C6-C7,1.520
C7-S8,1.816

angle,value (degrees)
C1-O2-O3,104.7
O2-O3-C4,106.9
O3-C4-C5,112.0
O3-C4-C6,111.7
C5-C4-C6,112.5
C4-C6-C7,113.7
C6-C7-S8,114.6

### COP(=O)(OC)[C@H](C)CCC#N

bond,length (Å)
C1-O2,1.434
O2-P3,1.587
P3=O4,1.466
P3-O5,1.578
O5-C6,1.435
P3-C7,1.802
C7-C8,1.530
C7-C9,1.531
C9-C10,1.531
C10-C11,1.463
C11#N12,1.156

angle,value (degrees)
C1-O2-P3,120.5
O2-P3-O4,113.6
O2-P3-O5,102.2
O2-P3-C7,107.0
O4-P3-O5,116.3
O4-P3-C7,114.6
O5-P3-C7,101.6
P3-O5-C6,118.6
P3-C7-C8,109.5
P3-C7-C9,110.8
C8-C7-C9,110.0
C7-C9-C10,115.3
C9-C10-C11,111.8
C10-C11-N12,178.1